## Conformers (calculated, isolated molecules, atoms numbered as in the SMILES, hydrogens last, from a machine-learned potential, ±0.004 eV)

### C[C@H](N)C(=O)OCc1ccccc1

| conformer | shape | ΔE (eV) |
| --- | --- | --- |
| 1 | C1-C2-N3-H18 -67°; C1-C2-C4-O5 104°; C2-C4-O6-C7 174°; C4-O6-C7-C8 -83°; O6-C7-C8-C9 98° | 0.000 |
| 2 | C1-C2-N3-H18 177°; C1-C2-C4-O5 100°; C2-C4-O6-C7 172°; C4-O6-C7-C8 -81°; O6-C7-C8-C9 104° | 0.000 |
| 3 | C1-C2-N3-H18 -61°; C1-C2-C4-O5 112°; C2-C4-O6-C7 179°; C4-O6-C7-C8 -174°; O6-C7-C8-C9 -91° | 0.040 |
| 4 | C1-C2-N3-H18 40°; C1-C2-C4-O5 95°; C2-C4-O6-C7 172°; C4-O6-C7-C8 -85°; O6-C7-C8-C9 -85° | 0.044 |
| 5 | C1-C2-N3-H18 -162°; C1-C2-C4-O5 141°; C2-C4-O6-C7 -174°; C4-O6-C7-C8 84°; O6-C7-C8-C9 -98° | 0.065 |

### CC[C@H](N)C(=O)OCC(C)=O

| conformer | shape | ΔE (eV) |
| --- | --- | --- |
| 1 | C1-C2-C3-N4 59°; C2-C3-N4-H18 172°; C2-C3-C5-O6 106°; C3-C5-O7-C8 173°; C5-O7-C8-C9 -72° | 0.000 |
| 2 | C1-C2-C3-N4 -65°; C2-C3-N4-H18 175°; C2-C3-C5-O6 103°; C3-C5-O7-C8 171°; C5-O7-C8-C9 -71° | 0.011 |
| 3 | C1-C2-C3-N4 -180°; C2-C3-N4-H18 -66°; C2-C3-C5-O6 -125°; C3-C5-O7-C8 170°; C5-O7-C8-C9 -70° | 0.040 |
| 4 | C1-C2-C3-N4 -60°; C2-C3-N4-H18 87°; C2-C3-C5-O6 136°; C3-C5-O7-C8 -172°; C5-O7-C8-C9 72° | 0.069 |

### CC[C@H](N)C(=O)OCC(C)C

| conformer | shape | ΔE (eV) |
| --- | --- | --- |
| 1 | C1-C2-C3-N4 64°; C2-C3-N4-H18 -75°; C2-C3-C5-O6 114°; C3-C5-O7-C8 176°; C5-O7-C8-C9 -81° | 0.000 |
| 2 | C1-C2-C3-N4 63°; C2-C3-N4-H18 -75°; C2-C3-C5-O6 112°; C3-C5-O7-C8 178°; C5-O7-C8-C9 -178° | 0.028 |
| 3 | C1-C2-C3-N4 -65°; C2-C3-N4-H18 170°; C2-C3-C5-O6 101°; C3-C5-O7-C8 178°; C5-O7-C8-C9 106° | 0.037 |
| 4 | C1-C2-C3-N4 -179°; C2-C3-N4-H18 45°; C2-C3-C5-O6 79°; C3-C5-O7-C8 176°; C5-O7-C8-C9 -177° | 0.057 |
| 5 | C1-C2-C3-N4 180°; C2-C3-N4-H18 50°; C2-C3-C5-O6 73°; C3-C5-O7-C8 179°; C5-O7-C8-C9 -86° | 0.058 |